Computed conformers (gas phase, atoms numbered as in the SMILES, hydrogens last, ±0.1 kcal/mol)

C=C[C@@H](O)OC/C=C/C(C)=O

conformer,shape,ΔE (kcal/mol)
1,C1-C2-C3-O4 16°; C2-C3-O4-H16 53°; C2-C3-O5-C6 169°; C3-O5-C6-C7 -179°; O5-C6-C7-C8 -3°,0.00
2,C1-C2-C3-O4 18°; C2-C3-O4-H16 52°; C2-C3-O5-C6 171°; C3-O5-C6-C7 -179°; O5-C6-C7-C8 1°,0.06
3,C1-C2-C3-O4 18°; C2-C3-O4-H16 51°; C2-C3-O5-C6 169°; C3-O5-C6-C7 174°; O5-C6-C7-C8 125°,0.65
4,C1-C2-C3-O4 -126°; C2-C3-O4-H16 52°; C2-C3-O5-C6 171°; C3-O5-C6-C7 -177°; O5-C6-C7-C8 -130°,0.66
5,C1-C2-C3-O4 -127°; C2-C3-O4-H16 52°; C2-C3-O5-C6 169°; C3-O5-C6-C7 172°; O5-C6-C7-C8 129°,0.70

C=C[C@@H](O)OC/C=C\C(C)=O

conformer,shape,ΔE (kcal/mol)
1,C1-C2-C3-O4 16°; C2-C3-O4-H16 54°; C2-C3-O5-C6 168°; C3-O5-C6-C7 180°; O5-C6-C7-C8 177°,0.00
2,C1-C2-C3-O4 -125°; C2-C3-O4-H16 53°; C2-C3-O5-C6 170°; C3-O5-C6-C7 179°; O5-C6-C7-C8 178°,0.13
3,C1-C2-C3-O4 11°; C2-C3-O4-H16 -160°; C2-C3-O5-C6 174°; C3-O5-C6-C7 95°; O5-C6-C7-C8 -121°; hydrogen bond O4-H···O11 1.90 Å,0.37
4,C1-C2-C3-O4 7°; C2-C3-O4-H16 52°; C2-C3-O5-C6 -69°; C3-O5-C6-C7 -99°; O5-C6-C7-C8 122°; hydrogen bond O4-H···O11 1.89 Å,0.90
5,C1-C2-C3-O4 -143°; C2-C3-O4-H16 51°; C2-C3-O5-C6 -72°; C3-O5-C6-C7 -96°; O5-C6-C7-C8 123°; hydrogen bond O4-H···O11 1.90 Å,1.73

C=C[C@@H](O)OC/C=C/C(F)F

conformer,shape,ΔE (kcal/mol)
1,C1-C2-C3-O4 17°; C2-C3-O4-H16 53°; C2-C3-O5-C6 169°; C3-O5-C6-C7 178°; O5-C6-C7-C8 -3°,0.00
2,C1-C2-C3-O4 15°; C2-C3-O4-H16 55°; C2-C3-O5-C6 169°; C3-O5-C6-C7 175°; O5-C6-C7-C8 -2°,0.45
3,C1-C2-C3-O4 -126°; C2-C3-O4-H16 53°; C2-C3-O5-C6 170°; C3-O5-C6-C7 -74°; O5-C6-C7-C8 124°,0.50
4,C1-C2-C3-O4 18°; C2-C3-O4-H16 53°; C2-C3-O5-C6 170°; C3-O5-C6-C7 -175°; O5-C6-C7-C8 -131°,0.71
5,C1-C2-C3-O4 16°; C2-C3-O4-H16 54°; C2-C3-O5-C6 167°; C3-O5-C6-C7 -87°; O5-C6-C7-C8 -6°,1.00

C=C[C@@H](O)OC/C=C/C1CC1

conformer,shape,ΔE (kcal/mol)
1,C1-C2-C3-O4 -126°; C2-C3-O4-H16 54°; C2-C3-O5-C6 170°; C3-O5-C6-C7 -71°; O5-C6-C7-C8 121°,0.00
2,C1-C2-C3-O4 -127°; C2-C3-O4-H16 55°; C2-C3-O5-C6 169°; C3-O5-C6-C7 -73°; O5-C6-C7-C8 120°,0.44
3,C1-C2-C3-O4 18°; C2-C3-O4-H16 54°; C2-C3-O5-C6 171°; C3-O5-C6-C7 -172°; O5-C6-C7-C8 -125°,0.59
4,C1-C2-C3-O4 18°; C2-C3-O4-H16 53°; C2-C3-O5-C6 169°; C3-O5-C6-C7 -179°; O5-C6-C7-C8 121°,0.66
5,C1-C2-C3-O4 111°; C2-C3-O4-H16 54°; C2-C3-O5-C6 169°; C3-O5-C6-C7 177°; O5-C6-C7-C8 120°,2.20